Bonds broken and formed, computed (isolated molecules, 298.15 K, bond dissociation enthalpies in kJ/mol, from a machine-learned potential, ±2 kJ/mol):

C=Cc1cccc(C(C)C)c1OC + N -> CC(C)N + C=Cc1ccccc1OC; broken C-C in C=Cc1cccc(C(C)C)c1OC 411.4, N-H in N 448.6; formed C-N in CC(C)N 359.6, C-H in C=Cc1ccccc1OC 470.0; ΔH 860.0 - 829.6 = 30.4 kJ/mol